Computed geometry (isolated molecules, Å, at the energy minimum)

21
C5H10N2O4
C 0.944 2.775 0.313
C -0.439 -0.910 0.197
H 0.053 4.330 -0.839
H -1.374 0.930 1.525
O 0.325 -0.076 0.960
H -0.919 -2.605 -1.781
H 1.248 -2.016 0.078
H 1.839 4.334 -0.813
O 1.834 2.623 1.103
H 0.466 -3.632 -1.407
N 0.308 -1.935 -0.262
H 0.939 3.137 -1.773
H -0.710 -4.289 0.587
O -1.616 -0.751 -0.023
C -0.332 -3.035 -0.974
H -1.974 -3.342 0.161
H 0.205 1.434 2.264
N -1.200 -3.884 -0.198
C 0.950 3.716 -0.851
C -0.316 1.106 1.373
O -0.230 2.089 0.362
SMILES: CC(=O)OCOC(=O)NCN